A relaxed molecule, calculated positions (Å). Atoms in the order of the SMILES, hydrogens last

C=CO[C@@H](/C=C\C=O)c1ccc(C(F)(F)F)cc1

Bonds of each atom but hydrogen, with their lengths:
C1: C2 1.332, H19 1.078, H20 1.079
C2: C1 1.332, O3 1.360, H21 1.081
O3: C2 1.360, C4 1.424
C4: O3 1.424, C5 1.500, C9 1.516, H22 1.090
C5: C4 1.500, C6 1.341, H23 1.084
C6: C5 1.341, C7 1.471, H24 1.082
C7: C6 1.471, O8 1.214, H25 1.103
O8: C7 1.214
C9: C4 1.516, C10 1.393, C18 1.393
C10: C9 1.393, C11 1.388, H26 1.081
C11: C10 1.388, C12 1.390, H27 1.081
C12: C11 1.390, C13 1.499, C17 1.390
C13: C12 1.499, F14 1.342, F15 1.337, F16 1.338
F14: C13 1.342
F15: C13 1.337
F16: C13 1.338
C17: C12 1.390, C18 1.389, H28 1.080
C18: C9 1.393, C17 1.389, H29 1.081

atom x y z
C1 -1.163 0.639 2.929
C2 -0.637 1.794 2.523
O3 -0.408 2.208 1.248
C4 -0.834 1.330 0.211
C5 -0.788 2.166 -1.033
C6 -1.665 2.160 -2.047
C7 -2.884 1.339 -2.118
O8 -3.125 0.376 -1.419
C9 0.097 0.143 0.057
C10 -0.396 -1.078 -0.399
C11 0.464 -2.152 -0.585
C12 1.820 -2.005 -0.317
C13 2.742 -3.176 -0.477
F14 2.839 -3.889 0.656
F15 2.323 -4.017 -1.428
F16 3.983 -2.795 -0.800
C17 2.319 -0.791 0.142
C18 1.457 0.282 0.326
H19 -1.287 0.482 3.988
H20 -1.461 -0.153 2.260
H21 -0.326 2.559 3.220
H22 -1.848 0.982 0.407
H23 0.062 2.837 -1.079
H24 -1.510 2.839 -2.875
H25 -3.614 1.659 -2.880
H26 -1.451 -1.178 -0.612
H27 0.083 -3.099 -0.940
H28 3.373 -0.683 0.349
H29 1.836 1.226 0.692